Calculated isomers (isolated molecules, 298.15 K)

C6H9BO4S (±0.2 kcal/mol):

isomer: relative enthalpy (kcal/mol)
C=C[C@@H](S/C=C/B(O)O)C(=O)O: 0.7
C=C[C@@H](S/C=C\B(O)O)C(=O)O: 0.0

C6H13NO2 (±0.19 kcal/mol):

CC(C)(C)C/C(O)=N\O: 3.7
CC(C)(C)C/C(O)=N/O: 0.0

C9H18OSi (±0.2 kcal/mol):

CO[C@@H]1C[C@@H]1/C=C\[Si](C)(C)C: 1.7
CO[C@@H]1C[C@H]1/C=C\[Si](C)(C)C: 1.4
CO[C@@H]1C[C@H]1/C=C/[Si](C)(C)C: 0.6
CO[C@@H]1C[C@@H]1/C=C/[Si](C)(C)C: 0.0

C13H19N2P (±0.3 kcal/mol):

C=C[C@@H](N/C=C/c1ccc(N)cc1)P(C)C: 0.7
C=C[C@@H](N/C=C\c1ccc(N)cc1)P(C)C: 0.0

C6H9O3P (±0.5 kcal/mol):

CC(=O)C(=O)C(=O)P(C)C: 36.6
CP(C)CC(=C=O)C(=O)O: 19.4
CP(C)(=O)c1ccc(O)o1: 1.9
CP(C)[C@@H]1CC(=O)OC1=O: 0.0

C14H19NO (±0.3 kcal/mol):

Cc1ccc([C@@H]2CC[C@@H](N(C)C)C2=O)cc1: 0.6
Cc1ccc([C@@H]2CC[C@H](N(C)C)C2=O)cc1: 0.0